# Electron affinities of radicals (computed, isolated molecules, 298.15 K, machine-learned potential, ±0.6 kcal/mol)

radical: anion | electron affinity (kcal/mol)
CC(C)(C)c1ccc2nc(C[O])[nH]c2c1: CC(C)(C)c1ccc2nc(C[O-])[nH]c2c1 | 63.3
CC(C)(C)c1ccc2c(c1)[N]C(CO)=N2: CC(C)(C)c1ccc2nc(CO)[n-]c2c1 | 76.2